**Geometry and vibrations, computed (isolated molecules, Å, at the energy minimum)**

O[C@@H](CSc1nnc(OCCl)o1)C(F)(F)F, C6H6ClF3N2O3S:

Harmonic vibrations (cm^-1): 24, 33, 40, 55, 73, 123, 144, 165, 184, 207, 254, 256, 290, 327, 361, 411, 426, 487, 496, 543, 566, 576, 590, 679, 695, 720, 734, 769, 776, 845, 891, 980, 985, 1017, 1026, 1070, 1101, 1168, 1175, 1199, 1226, 1230, 1297, 1303, 1308, 1363, 1372, 1411, 1425, 1456, 1472, 1493, 1535, 1672, 3070, 3080, 3122, 3143, 3213, 3656
Zero-point energy: 366.7 kJ/mol
Entropy at 298.15 K (vibrations below 60 cm^-1 counted as 60): 529.5 J/(mol K)
Rotational constants (GHz): 1.032, 0.158, 0.148

22
O[C@@H](CSc1nnc(OCCl)o1)C(F)(F)F C6H6ClF3N2O3S
F 4.7029 0.1820 0.0807
N -0.5325 -0.0925 -0.5065
H 1.1509 -1.4028 0.9082
C 3.7343 -0.5617 0.6008
C -4.2767 0.5028 -2.0995
F 3.4282 -1.5148 -0.2840
H 2.8631 1.0143 1.6949
C 2.5148 0.2810 0.9651
C -0.9039 0.2385 0.6838
N -1.6675 0.0549 -1.3297
O -2.2125 0.6101 0.7502
H -5.1777 1.0814 -2.2470
O 2.0706 0.9784 -0.1565
F 4.2295 -1.1688 1.6916
H 1.8686 -1.0954 2.4940
C -2.5885 0.4678 -0.5374
Cl -4.6826 -1.2093 -2.2770
C 1.4649 -0.6234 1.6004
S -0.0104 0.2560 2.1656
H -3.4997 0.7372 -2.8186
H 1.3699 0.4724 -0.5944
O -3.8457 0.7920 -0.7847

O[C@@H](Cc1c(OC(F)(F)F)nsc1Br)c1nnno1, C7H4BrF3N4O3S:

Harmonic vibrations (cm^-1): 26, 33, 52, 59, 70, 83, 96, 107, 135, 174, 198, 222, 271, 283, 288, 310, 344, 357, 447, 451, 486, 516, 532, 556, 622, 631, 643, 681, 687, 713, 723, 743, 809, 855, 897, 922, 945, 979, 1002, 1018, 1044, 1094, 1119, 1187, 1230, 1248, 1263, 1281, 1286, 1296, 1372, 1390, 1440, 1444, 1467, 1475, 1477, 1588, 1604, 3060, 3086, 3119, 3786
Zero-point energy: 342.9 kJ/mol
Entropy at 298.15 K (vibrations below 60 cm^-1 counted as 60): 571.1 J/(mol K)
Rotational constants (GHz): 0.438, 0.212, 0.160

23
O[C@@H](Cc1c(OC(F)(F)F)nsc1Br)c1nnno1 C7H4BrF3N4O3S
H 1.2518 0.5651 -2.2833
S -1.0560 -2.9248 -1.4211
C -0.6831 -1.2675 0.2718
C -1.1514 1.0358 -0.8296
O -0.3966 -0.6346 1.4520
N 2.2070 1.4184 1.8369
C 1.1931 1.4211 -0.0731
O 0.6935 1.3418 -2.3969
F 1.0103 -2.0922 2.3865
C -1.0577 -0.4540 -0.8360
N -0.6355 -2.5591 0.1286
H 0.0287 2.7968 -1.1675
Br -1.8712 -0.8475 -3.5955
H -1.8546 1.3578 -1.5965
C 0.1931 1.7196 -1.1427
C -0.0902 -1.3833 2.5566
F -1.0768 -2.1976 2.8924
O 1.1401 2.0311 1.0931
F 0.1033 -0.5230 3.5382
N 2.7357 0.5795 1.0862
H -1.5136 1.3842 0.1387
C -1.3022 -1.3005 -1.8851
N 2.1324 0.5329 -0.1538

O[C@@H](Cc1ccc2c(c1)CCCS2)C(F)(F)F, C12H13F3OS:

Harmonic vibrations (cm^-1): 22, 39, 43, 70, 82, 125, 149, 208, 222, 254, 293, 306, 322, 345, 372, 387, 406, 423, 442, 479, 497, 540, 576, 582, 621, 655, 704, 712, 723, 754, 828, 851, 875, 897, 902, 923, 933, 966, 972, 1038, 1054, 1073, 1094, 1124, 1157, 1164, 1169, 1190, 1197, 1204, 1217, 1252, 1276, 1296, 1304, 1321, 1329, 1336, 1345, 1380, 1382, 1416, 1438, 1452, 1476, 1484, 1487, 1494, 1523, 1611, 1653, 3018, 3032, 3040, 3050, 3061, 3078, 3091, 3113, 3115, 3167, 3172, 3185, 3838
Zero-point energy: 612.5 kJ/mol
Entropy at 298.15 K (vibrations below 60 cm^-1 counted as 60): 527.8 J/(mol K)
Rotational constants (GHz): 1.185, 0.166, 0.154

30
O[C@@H](Cc1ccc2c(c1)CCCS2)C(F)(F)F C12H13F3OS
C 1.8519 1.4044 -0.4363
C -0.0986 -0.5386 -0.3718
C 3.8504 -1.8273 1.0367
S 3.7977 -0.0552 0.6972
H 1.6197 -2.9132 -0.1665
C -2.7496 1.3401 -0.2319
C 0.5839 1.6852 -0.9166
H 2.6230 2.1631 -0.4690
C 2.1569 0.1433 0.0861
H 4.6978 -1.9572 1.7078
C -4.0642 1.9095 -0.7415
F -4.9260 2.0766 0.2744
F -4.6553 1.1225 -1.6381
H 0.4901 -2.5897 1.1292
H 2.6846 -3.3571 1.9785
C -1.8028 1.0220 -1.3790
C 2.5581 -2.3203 1.6622
C 1.1694 -0.8476 0.1235
H -2.3129 2.1125 0.4093
O -2.9955 0.1529 0.4825
H 0.3719 2.6661 -1.3231
H 4.0598 -2.3687 0.1137
H 2.3358 -1.7268 2.5506
H -2.2204 0.1777 -1.9280
F -3.8796 3.1071 -1.3076
H -0.8677 -1.3004 -0.3333
C 1.4117 -2.2349 0.6668
C -0.4143 0.7112 -0.8917
H -3.5027 0.3649 1.2693
H -1.7730 1.8779 -2.0533

O[C@@H](Cc1cccc2c1CC2)C(F)F, C11H12F2O:

Harmonic vibrations (cm^-1): 32, 57, 70, 115, 155, 184, 216, 239, 250, 348, 375, 400, 461, 474, 481, 486, 506, 576, 617, 657, 690, 732, 780, 805, 846, 899, 906, 920, 947, 986, 1032, 1045, 1053, 1091, 1097, 1113, 1126, 1153, 1162, 1184, 1191, 1209, 1224, 1233, 1250, 1269, 1295, 1331, 1364, 1380, 1386, 1413, 1464, 1469, 1472, 1482, 1490, 1514, 1637, 1659, 3024, 3059, 3065, 3070, 3110, 3117, 3125, 3134, 3165, 3185, 3200, 3828
Zero-point energy: 550.7 kJ/mol
Entropy at 298.15 K (vibrations below 60 cm^-1 counted as 60): 464.5 J/(mol K)
Rotational constants (GHz): 1.154, 0.475, 0.392

26
O[C@@H](Cc1cccc2c1CC2)C(F)F C11H12F2O
H -1.3273 2.3565 -0.0528
C -1.2170 1.3717 -0.4905
C 0.0249 0.7262 -0.3992
H 2.1823 1.4144 2.2214
C 1.3922 0.8337 1.7338
H 1.0467 2.4364 0.3728
C -1.0185 -1.1018 -1.6292
H 1.8265 -1.4960 -1.9384
H -0.7151 0.4503 2.1904
F 0.4178 0.4808 3.8310
H 1.3378 -2.2322 -0.3989
C -2.2469 -0.4725 -1.7155
H -0.6133 -3.2748 -1.5267
C -0.2548 -2.3609 -1.9974
C 0.0745 -0.5248 -0.9948
C 0.9832 -1.7053 -1.2812
H 1.8745 -0.8545 2.5545
C 1.1864 1.3568 0.3182
F -0.1594 2.2895 2.7376
H -3.2477 1.3457 -1.1598
H -0.1263 -2.5339 -3.0644
C -2.3189 0.7927 -1.1254
H 2.1124 1.1684 -0.2259
C 0.1505 0.9769 2.5866
H -3.1063 -0.9090 -2.2048
O 1.7419 -0.5342 1.6587

O[C@@H](Cc1ccccc1)[C@@H]1c2csnc2[C@H]2CCCN[C@@H]12, C17H20N2OS:

Harmonic vibrations (cm^-1): 25, 32, 49, 68, 86, 105, 120, 145, 186, 196, 226, 278, 303, 336, 341, 349, 361, 392, 411, 412, 469, 486, 515, 545, 558, 573, 605, 625, 629, 672, 712, 740, 763, 767, 790, 800, 808, 834, 836, 842, 856, 862, 884, 893, 930, 933, 945, 968, 989, 1002, 1006, 1019, 1033, 1050, 1052, 1072, 1085, 1100, 1111, 1119, 1127, 1147, 1170, 1177, 1182, 1202, 1206, 1234, 1239, 1264, 1268, 1275, 1299, 1322, 1330, 1332, 1346, 1351, 1362, 1367, 1375, 1387, 1391, 1397, 1421, 1430, 1474, 1486, 1488, 1489, 1498, 1501, 1513, 1535, 1590, 1632, 1654, 2985, 3020, 3025, 3028, 3042, 3055, 3063, 3066, 3079, 3086, 3089, 3106, 3166, 3170, 3184, 3194, 3206, 3234, 3481, 3810
Zero-point energy: 905.8 kJ/mol
Entropy at 298.15 K (vibrations below 60 cm^-1 counted as 60): 565.4 J/(mol K)
Rotational constants (GHz): 0.460, 0.190, 0.164

41
O[C@@H](Cc1ccccc1)[C@@H]1c2csnc2[C@H]2CCCN[C@@H]12 C17H20N2OS
H -2.1733 3.7271 -1.3019
C 1.9788 0.6390 0.4163
H 1.8382 -4.5295 0.9751
H -0.3432 -3.5755 0.1916
H -3.7837 4.4433 0.4247
C -4.0374 2.4708 1.2340
C 1.9198 -1.4915 -0.7004
C 0.4799 -1.0432 -0.3092
H -0.1583 0.7471 0.7368
C -2.7543 0.7337 0.1611
H -0.1999 -3.4562 1.9393
C -3.4955 3.4037 0.3566
H -0.2152 -1.2904 -1.1138
O 1.0792 1.0764 -2.3669
C 0.2184 -3.0966 0.9993
C -1.1910 1.2442 -1.7544
H -4.7473 2.7817 1.9874
C 2.7564 1.5453 1.0805
H 1.9882 1.2582 -2.1129
C 1.6936 -3.4521 0.8794
H -1.3654 0.2144 -2.0670
H 0.4017 2.4168 -0.9444
C -2.5866 2.9989 -0.6150
N -0.0234 -1.6589 0.9192
N 4.0078 -0.5277 0.4299
H 2.5027 2.5084 1.4943
C -2.2055 1.6613 -0.7257
C 2.2256 -2.9664 -0.4608
C -3.6637 1.1349 1.1337
H 2.0574 -1.2705 -1.7622
H -1.2785 1.8681 -2.6441
H -2.4531 -0.3051 0.1047
C 2.7449 -0.5028 0.0706
H 0.4273 -1.2146 1.7130
H -4.0786 0.4030 1.8127
C 0.5557 0.4878 -0.0472
H 1.7570 -3.5509 -1.2570
C 0.2439 1.3763 -1.2560
H 3.3020 -3.1221 -0.5377
S 4.3326 0.8900 1.2195
H 2.2428 -2.9767 1.6972